# Bond strengths of C=CC(OC(=O)CC1CC1)C1CC1 (computed, gas phase, 298.15 K, ±2 kJ/mol)

bond,radicals formed,bond dissociation enthalpy (kJ/mol)
C-H,[CH]=CC(OC(=O)CC1CC1)C1CC1 + [H],467.9
C-H,C=[C]C(OC(=O)CC1CC1)C1CC1 + [H],458.5
C-H,C=CC(OC(=O)CC1CC1)C1[CH]C1 + [H],455.6
C-H,C=CC(OC(=O)CC1[CH]C1)C1CC1 + [H],455.2
C-H,C=CC(OC(=O)CC1CC1)[C]1CC1 + [H],451.7
C-H,C=CC(OC(=O)C[C]1CC1)C1CC1 + [H],445.7
C-O,C=CC([O])C1CC1 + O=[C]CC1CC1,421.3
C-C,[CH]=C + O=C(CC1CC1)O[CH]C1CC1,407.9
C-C,[CH2]C(=O)OC(C=C)C1CC1 + [CH]1CC1,396.7
C-H,C=CC(OC(=O)[CH]C1CC1)C1CC1 + [H],377.5
C-C,C=CC(O[C]=O)C1CC1 + [CH2]C1CC1,375.5
C-H,C=C[C](OC(=O)CC1CC1)C1CC1 + [H],355.0
C-C,C=C[CH]OC(=O)CC1CC1 + [CH]1CC1,350.3
C-O,C=C[CH]C1CC1 + [O]C(=O)CC1CC1,309.6